Reaction thermochemistry, calculated (gas phase, 298.15 K, machine-learned potential, ±3 kJ/mol)

reaction: reaction enthalpy (kJ/mol); Gibbs energy of reaction (kJ/mol)
- NCc1ccc(Cl)nc1 + chlorine (ClCl) → NCc1cnc(Cl)cc1Cl + hydrogen chloride (Cl): -121.3; -117.8
- NCc1ccc(Cl)nc1 + nitric acid (O[N+](=O)[O-]) → NCc1ccc(Cl)nc1[N+](=O)[O-] + water (O): -110.5; -103.9
- NCc1ccc(Cl)nc1 + chlorine (ClCl) → NC(Cl)c1ccc(Cl)nc1 + hydrogen chloride (Cl): -139.2; -135.1
- NCc1ccc(Cl)nc1 + chlorine (ClCl) → NCc1ccc(Cl)nc1Cl + hydrogen chloride (Cl): -127.3; -124.4